Calculated positions (Å), a relaxed molecule. Atoms in the order of the SMILES, hydrogens last

{"atoms": ["O", "C", "C", "O", "C", "F", "F", "F", "C", "O", "O", "C", "F", "F", "F", "H", "H", "H", "H"],
 "positions": [[-0.377, -0.757, 2.667], [-0.338, -0.329, 1.541], [-1.389, -0.689, 0.523], [-1.438, 0.356, -0.447], [-1.991, 0.01, -1.624], [-1.302, -0.95, -2.24], [-2.015, 1.076, -2.394], [-3.239, -0.444, -1.475], [0.86, 0.516, 1.092], [1.663, 0.822, 2.149], [1.494, -0.362, 0.139], [2.188, 0.247, -0.845], [1.392, 0.966, -1.643], [3.117, 1.074, -0.377], [2.769, -0.688, -1.569], [-2.35, -0.804, 1.02], [-1.095, -1.632, 0.059], [0.556, 1.428, 0.584], [1.497, 0.163, 2.838]]}

SMILES: O=C(COC(F)(F)F)[C@@H](O)OC(F)(F)F